A distorted molecule, calculated forces (kcal/mol/Å, ±0.2) and positions (Å). Atoms in the order of the SMILES, hydrogens last

FC[C@H]1C[C@H]1/C=C/Cc1ccccc1:

Energy above the relaxed shape: 35.1 kcal/mol

29
forces, positions
F 27.1 -60.0 -16.9 2.377 0.047 -1.784
C 17.5 84.0 -26.1 1.693 1.163 -1.616
C -7.6 21.3 -44.5 2.448 2.007 -0.599
C 20.4 3.6 -17.2 1.567 2.922 0.272
C -110.2 -53.6 -59.8 2.320 1.795 0.868
C -95.7 -34.6 1.9 1.664 0.578 1.346
C 78.2 27.2 -17.5 0.255 0.454 1.507
C -40.7 9.9 -12.4 -0.431 -0.806 1.842
C -10.1 1.1 -7.8 -1.274 -1.333 0.691
C -20.6 -2.3 -15.7 -0.679 -1.653 -0.532
C 56.6 5.1 11.7 -1.504 -2.102 -1.618
C -44.1 -3.7 27.0 -2.853 -2.206 -1.456
C 12.1 2.2 -35.5 -3.513 -1.897 -0.189
C -1.3 5.4 3.2 -2.691 -1.461 0.839
H 6.1 -22.4 48.1 1.600 1.723 -2.658
H -40.5 -10.9 12.9 0.731 0.948 -1.280
H -16.9 -2.3 20.9 3.393 2.378 -1.061
H 14.0 1.5 9.9 0.492 2.883 0.059
H -11.5 12.7 -0.9 2.047 3.857 0.487
H 116.4 38.6 70.6 3.131 1.958 1.354
H -8.5 17.9 7.5 2.264 -0.357 1.384
H 13.2 -8.8 8.2 -0.402 1.312 1.269
H 5.7 3.2 4.7 -1.130 -0.687 2.672
H 30.7 -30.7 14.8 0.264 -1.539 2.088
H -11.8 -2.1 10.2 0.393 -1.519 -0.737
H -26.9 6.6 18.9 -0.929 -2.374 -2.545
H -6.2 0.3 -2.9 -3.437 -2.569 -2.283
H 39.1 -5.4 -8.6 -4.640 -1.892 -0.056
H 15.9 -3.7 -5.0 -3.213 -1.154 1.758

Bond to hydrogen, length, relaxed length, force on H away from its neighbour:
C2–H15 1.187 1.089 -53.3
C2–H16 1.041 1.090 43.8
C3–H17 1.115 1.080 -23.7
C4–H18 1.097 1.080 -15.7
C4–H19 1.073 1.079 5.7
C5–H20 0.959 1.082 140.7
C6–H21 1.112 1.085 -19.4
C7–H22 1.107 1.085 -16.4
C8–H23 1.092 1.092 0.3
C8–H24 1.040 1.092 45.7
C10–H25 1.100 1.082 -13.7
C11–H26 1.124 1.080 -30.9
C12–H27 1.076 1.081 5.5
C13–H28 1.135 1.081 -39.9
C14–H29 1.101 1.083 -12.7